Calculated bond strengths (isolated molecules, 298.15 K, from a machine-learned potential, ±0.5 kcal/mol)

**CC(C)(C)C1COCO1**

bond	radicals formed	bond dissociation enthalpy (kcal/mol)
C-C	C[C](C)C + [CH]1COCO1	84.6
C-C	[CH3] + C[C](C)C1COCO1	87.8
C-H	CC(C)(C)C1CO[CH]O1 + [H]	93.6
C-H	CC(C)(C)[C]1COCO1 + [H]	94.5
C-H	CC(C)(C)C1[CH]OCO1 + [H]	94.7
C-H	[CH2]C(C)(C)C1COCO1 + [H]	102.0

**CC(O)C(=O)OCC#N**

bond	radicals formed	bond dissociation enthalpy (kcal/mol)
C-C	[CH3] + N#CCOC(=O)[CH]O	75.9
C-O	CC(O)C([O])=O + [CH2]C#N	78.0
C-H	C[C](O)C(=O)OCC#N + [H]	81.3
C-O	C[CH]C(=O)OCC#N + [OH]	88.2
C-H	CC(O)C(=O)O[CH]C#N + [H]	91.1
C-C	C[CH]O + N#CCO[C]=O	91.5
C-O	CC(O)[C]=O + N#CC[O]	100.6
C-H	[CH2]C(O)C(=O)OCC#N + [H]	103.2
O-H	CC([O])C(=O)OCC#N + [H]	109.6
C-C	[CH2]OC(=O)C(C)O + [C]#N	113.9

**C=CC(N=C=O)C1CC1**

bond	radicals formed	bond dissociation enthalpy (kcal/mol)
C-N	C=C[CH]C1CC1 + [N]=C=O	76.7
C-H	C=C[C](N=C=O)C1CC1 + [H]	78.8
C-C	C=C[CH]N=C=O + [CH]1CC1	80.7
C-C	[CH]=C + O=C=N[CH]C1CC1	92.2
C-H	C=CC(N=C=O)[C]1CC1 + [H]	108.2
C-H	C=CC(N=C=O)C1[CH]C1 + [H]	109.7
C-H	C=[C]C(N=C=O)C1CC1 + [H]	109.9
C-H	[CH]=CC(N=C=O)C1CC1 + [H]	112.0

**C#CCCON=O**

bond	radicals formed	bond dissociation enthalpy (kcal/mol)
N-O	C#CCC[O] + [N]=O	41.1
C-O	C#CC[CH2] + [O]N=O	60.5
C-C	C#C[CH2] + [CH2]ON=O	76.6
C-H	C#C[CH]CON=O + [H]	90.4
C-H	C#CC[CH]ON=O + [H]	97.8
C-C	[C]#C + [CH2]CON=O	125.5
C-H	[C]#CCCON=O + [H]	133.5

**CCC=CC(=O)CC=O**

bond	radicals formed	bond dissociation enthalpy (kcal/mol)
C-C	[CH3] + [CH2]C=CC(=O)CC=O	73.0
C-C	CCC=C[C]=O + [CH2]C=O	75.1
C-C	[CH2]C(=O)C=CCC + [CH]=O	76.7
C-H	C[CH]C=CC(=O)CC=O + [H]	82.6
C-H	CCC=CC(=O)C[C]=O + [H]	89.9
C-H	CCC=CC(=O)[CH]C=O + [H]	90.4
C-C	[CH]=CCC + O=[C]CC=O	98.6
C-C	[CH2]C + [CH]=CC(=O)CC=O	101.8
C-H	[CH2]CC=CC(=O)CC=O + [H]	102.1
C-H	CC[C]=CC(=O)CC=O + [H]	107.6
C-H	CCC=[C]C(=O)CC=O + [H]	111.9

**CC(=O)CCN=O**

bond	radicals formed	bond dissociation enthalpy (kcal/mol)
C-N	[CH2]CC(C)=O + [N]=O	41.2
C-C	[CH2]C(C)=O + [CH2]N=O	56.0
C-H	CC(=O)C[CH]N=O + [H]	70.8
C-C	C[C]=O + [CH2]CN=O	83.7
C-C	[CH3] + O=[C]CCN=O	86.2
C-H	CC(=O)[CH]CN=O + [H]	94.4
C-H	[CH2]C(=O)CCN=O + [H]	96.7